Bond lengths and angles (computed, gas phase, atoms numbered as in the SMILES, hydrogens last)

C1C[C@@H]2CCC[C@]23CCNCN[C@@H]3C1

bond     length (Å)
C1-C2    1.532
C2-C3    1.516
C3-C4    1.524
C4-C5    1.550
C5-C6    1.551
C6-C7    1.536
C7-C8    1.537
C8-C9    1.527
C9-N10   1.457
N10-C11  1.469
C11-N12  1.440
N12-C13  1.461
C13-C14  1.529
C14-C1   1.531
C7-C3    1.541
C13-C7   1.536

angle      value (degrees)
C2-C1-C14  112.7
C1-C2-C3   108.7
C2-C3-C4   120.2
C2-C3-C7   113.3
C4-C3-C7   104.0
C3-C4-C5   103.5
C4-C5-C6   106.1
C5-C6-C7   104.6
C6-C7-C8   108.6
C6-C7-C3   99.9
C6-C7-C13  114.6
C8-C7-C3   112.1
C8-C7-C13  113.8
C3-C7-C13  107.0

C1C[C@@H]2CCC[C@]23CCNCN[C@H]3C1

bond     length (Å)
C1-C2    1.552
C2-C3    1.513
C3-C4    1.520
C4-C5    1.553
C5-C6    1.553
C6-C7    1.537
C7-C8    1.538
C8-C9    1.537
C9-N10   1.458
N10-C11  1.446
C11-N12  1.472
N12-C13  1.455
C13-C14  1.522
C14-C1   1.539
C7-C3    1.543
C13-C7   1.549

angle      value (degrees)
C2-C1-C14  113.0
C1-C2-C3   107.9
C2-C3-C4   123.2
C2-C3-C7   113.1
C4-C3-C7   104.0
C3-C4-C5   102.0
C4-C5-C6   106.5
C5-C6-C7   103.7
C6-C7-C8   109.9
C6-C7-C3   98.2
C6-C7-C13  119.6
C8-C7-C3   113.0
C8-C7-C13  107.2
C3-C7-C13  108.9

C1C[C@@H]2CCC[C@@]23CCS[C@@H]3C1

bond     length (Å)
C1-C2    1.527
C2-C3    1.536
C3-C4    1.530
C4-C5    1.549
C5-C6    1.546
C6-C7    1.539
C7-C8    1.529
C8-C9    1.536
C9-S10   1.833
S10-C11  1.816
C11-C12  1.514
C12-C1   1.531
C7-C3    1.533
C11-C7   1.525

angle      value (degrees)
C2-C1-C12  111.9
C1-C2-C3   113.9
C2-C3-C4   110.6
C2-C3-C7   110.2
C4-C3-C7   103.3
C3-C4-C5   104.8
C4-C5-C6   106.4
C5-C6-C7   104.5
C6-C7-C8   109.1
C6-C7-C3   102.3
C6-C7-C11  116.9
C8-C7-C3   115.2
C8-C7-C11  102.9
C3-C7-C11  110.9

C1C[C@@H]2CCC[C@@]23CCS[C@H]3C1

bond     length (Å)
C1-C2    1.525
C2-C3    1.526
C3-C4    1.542
C4-C5    1.544
C5-C6    1.534
C6-C7    1.534
C7-C8    1.526
C8-C9    1.525
C9-S10   1.828
S10-C11  1.828
C11-C12  1.527
C12-C1   1.523
C7-C3    1.541
C11-C7   1.540

angle      value (degrees)
C2-C1-C12  110.0
C1-C2-C3   112.0
C2-C3-C4   113.7
C2-C3-C7   114.8
C4-C3-C7   104.8
C3-C4-C5   106.5
C4-C5-C6   105.4
C5-C6-C7   105.2
C6-C7-C8   111.9
C6-C7-C3   102.0
C6-C7-C11  111.0
C8-C7-C3   115.0
C8-C7-C11  104.7
C3-C7-C11  112.4

C1C[C@@H]2CCC[C@]23CCS[C@@H]3C1

bond     length (Å)
C1-C2    1.530
C2-C3    1.515
C3-C4    1.524
C4-C5    1.551
C5-C6    1.550
C6-C7    1.532
C7-C8    1.535
C8-C9    1.531
C9-S10   1.831
S10-C11  1.823
C11-C12  1.535
C12-C1   1.529
C7-C3    1.534
C11-C7   1.525

angle      value (degrees)
C2-C1-C12  111.6
C1-C2-C3   108.1
C2-C3-C4   120.4
C2-C3-C7   113.8
C4-C3-C7   103.1
C3-C4-C5   103.6
C4-C5-C6   106.1
C5-C6-C7   104.0
C6-C7-C8   109.1
C6-C7-C3   100.5
C6-C7-C11  116.7
C8-C7-C3   115.6
C8-C7-C11  104.4
C3-C7-C11  111.0

C1C[C@@H]2CCC[C@]23CCS[C@H]3C1

bond     length (Å)
C1-C2    1.558
C2-C3    1.515
C3-C4    1.519
C4-C5    1.560
C5-C6    1.562
C6-C7    1.534
C7-C8    1.533
C8-C9    1.552
C9-S10   1.849
S10-C11  1.810
C11-C12  1.512
C12-C1   1.558
C7-C3    1.531
C11-C7   1.524

angle      value (degrees)
C2-C1-C12  114.1
C1-C2-C3   106.5
C2-C3-C4   128.6
C2-C3-C7   112.3
C4-C3-C7   102.4
C3-C4-C5   100.5
C4-C5-C6   106.9
C5-C6-C7   101.8
C6-C7-C8   106.9
C6-C7-C3   98.5
C6-C7-C11  122.9
C8-C7-C3   121.0
C8-C7-C11  100.4
C3-C7-C11  108.8